## Bonds broken and formed (computed, gas phase, 298.15 K, bond dissociation enthalpies in kJ/mol, from a machine-learned potential, ±2 kJ/mol)

O=C(O)c1csc(Cl)n1 + ClCl (chlorine) -> O=C(O)c1nc(Cl)sc1Cl + Cl (hydrogen chloride); broken C-H in O=C(O)c1csc(Cl)n1 505.4, Cl-Cl in ClCl (chlorine) 242.0; formed C-Cl in O=C(O)c1nc(Cl)sc1Cl 407.0, H-Cl in Cl (hydrogen chloride) 431.1; ΔH 747.4 - 838.1 = -90.7 kJ/mol